Proton affinities, calculated (isolated molecules, 298.15 K, ±0.6 kcal/mol)

**CC(C)c1ccc2c(C=O)c[nH]c2c1**

ion formed                      atom  proton affinity (kcal/mol)
CC(C)c1ccc2c(C=[OH+])c[nH]c2c1  O     218.4

**CC(C)c1ccc2c(N)c[nH]c2c1**

ion formed                     atom  proton affinity (kcal/mol)
CC(C)c1ccc2c([NH3+])c[nH]c2c1  N     218.5

**CCc1c[nH]c2cc(C(=O)OC)ccc12**

ion formed                       atom  proton affinity (kcal/mol)
CCc1c[nH]c2cc(C(=[OH+])OC)ccc12  O     212.4

**CCc1c[nH]c2cc(C(C)=O)ccc12**

ion formed                      atom  proton affinity (kcal/mol)
CCc1c[nH]c2cc(C(C)=[OH+])ccc12  O     217.7

**CCc1c[nH]c2cc(C(N)=O)ccc12**

ion formed                      atom  proton affinity (kcal/mol)
CCc1c[nH]c2cc(C(N)=[OH+])ccc12  O     221.2